Distorted molecules: computed positions (Å) and forces (kcal/mol/Å, ±0.2); atoms in the order of the SMILES, hydrogens last

# C=CCN1CCN=N1

Energy above the relaxed shape: 8.2 kcal/mol

17
positions, forces
C 0.790 -0.318 2.711 32.9 48.8 47.1
C 0.037 -0.769 1.779 -16.9 -138.2 -50.9
C -0.910 -0.109 0.899 -13.5 31.9 -8.0
N -0.591 -0.291 -0.505 3.1 -2.1 1.5
C 0.596 0.372 -1.036 0.7 -0.8 0.4
C 0.215 0.425 -2.503 -0.1 -0.1 -0.2
N -1.269 0.409 -2.467 -0.1 -0.2 0.7
N -1.650 0.015 -1.350 -0.3 0.1 0.5
H 0.750 0.747 2.901 4.8 3.2 6.3
H 1.453 -0.909 3.325 -2.2 -2.3 -3.2
H 0.098 -1.941 1.576 -3.3 55.3 8.7
H -1.928 -0.471 1.032 1.4 -1.6 1.9
H -0.886 0.954 1.171 -5.9 5.4 -4.9
H 0.705 1.373 -0.600 -0.2 0.4 0.2
H 1.492 -0.208 -0.833 -0.4 0.2 -0.2
H 0.531 -0.471 -3.041 0.1 0.0 0.1
H 0.561 1.301 -3.041 0.0 0.0 0.1

Bond to hydrogen, length, relaxed length, force on H away from its neighbour:
C1–H9 1.083 1.083 4.1
C1–H10 1.080 1.080 -1.9
C2–H11 1.191 1.082 -56.1
C3–H12 1.089 1.089 -0.5
C3–H13 1.098 1.098 3.9
C5–H14 1.097 1.097 0.4
C5–H15 1.086 1.086 -0.5
C6–H16 1.092 1.092 0.0
C6–H17 1.085 1.085 0.0

# C=C[C@@H](COC)N/C=C/NC(C)=O

Energy above the relaxed shape: 8.9 kcal/mol

29
positions, forces
C 1.997 2.633 -0.336 -6.5 -31.7 -0.2
C 2.222 1.479 -0.974 17.4 -8.6 -12.3
C 1.738 0.119 -0.543 -3.6 -10.1 37.7
C 2.880 -0.689 0.141 -35.2 11.1 -16.1
O 2.389 -1.968 0.484 6.7 9.4 0.4
C 3.397 -2.702 1.143 11.7 -20.7 -33.8
N 0.647 0.185 0.454 -19.3 36.5 -26.5
C -0.647 0.600 -0.076 94.0 12.7 -1.2
C -1.742 -0.009 0.242 -65.1 25.5 -20.0
N -2.993 0.506 -0.198 -9.8 -17.1 6.5
C -4.184 -0.137 0.076 32.1 5.6 10.7
C -5.413 0.515 -0.465 -5.3 -6.1 -16.5
O -4.182 -1.137 0.770 -10.8 -4.3 -2.7
H 1.376 2.614 0.549 0.6 6.0 -0.4
H 2.438 3.521 -0.701 5.2 18.8 -2.7
H 2.893 1.432 -1.862 -13.6 5.9 15.1
H 1.409 -0.465 -1.387 -0.9 -4.1 -15.6
H 3.210 -0.139 0.998 3.4 7.2 18.9
H 3.702 -0.767 -0.531 19.5 -4.3 -17.0
H 3.716 -2.221 2.045 4.9 6.8 13.2
H 4.290 -2.882 0.465 -19.6 9.0 16.0
H 2.971 -3.676 1.346 -0.5 -2.0 5.9
H 0.566 -0.676 0.949 0.3 -15.3 4.8
H -0.583 1.487 -0.715 -4.4 -8.4 5.3
H -1.827 -0.832 0.863 -1.7 -33.8 22.6
H -3.014 1.338 -0.746 1.9 5.6 -4.4
H -5.202 1.376 -1.086 3.0 3.0 -2.7
H -5.965 -0.214 -1.068 2.2 2.8 4.5
H -6.044 0.834 0.341 -6.6 0.7 10.7

Bond to hydrogen, length, relaxed length, force on H away from its neighbour:
C1–H14 1.081 1.081 -0.8
C1–H15 1.057 1.080 18.9
C2–H16 1.114 1.085 -20.5
C3–H17 1.078 1.100 14.7
C4–H18 1.070 1.097 19.9
C4–H19 1.065 1.095 26.1
C6–H20 1.071 1.092 15.6
C6–H21 1.136 1.093 -26.4
C6–H22 1.082 1.085 3.1
N7–H23 0.996 1.012 15.6
C8–H24 1.095 1.084 -10.2
C9–H25 1.035 1.079 40.6
N10–H26 0.996 1.004 7.1
C12–H27 1.082 1.088 4.5
C12–H28 1.095 1.087 -5.4
C12–H29 1.072 1.088 12.1

# CC(=O)NC[C@@H](C(N)=O)C(=O)O

Energy above the relaxed shape: 46.0 kcal/mol

22
positions, forces
C 2.394 -0.531 -2.046 -108.3 -31.7 5.7
C 1.662 0.195 -0.873 61.9 80.5 -35.6
O 1.795 1.489 -0.838 -24.8 -81.9 5.6
N 1.060 -0.511 0.065 5.6 -3.1 -27.8
C 0.468 0.095 1.220 -27.4 -164.0 -3.3
C -1.007 0.040 1.226 -46.0 2.0 34.4
C -1.831 1.004 0.326 34.1 12.9 0.6
N -0.934 1.953 -0.257 -139.0 -21.7 7.3
O -3.102 0.902 0.266 81.9 20.4 -8.0
C -1.452 -1.415 1.074 -71.3 -21.7 -19.5
O -0.711 -2.357 1.115 15.0 1.9 6.0
O -2.809 -1.639 0.835 26.4 92.1 3.3
H 1.932 -0.165 -2.971 5.7 5.0 5.8
H 2.180 -1.631 -2.088 8.1 19.3 9.3
H 3.393 -0.355 -2.076 65.2 15.9 5.5
H 1.053 -1.500 -0.068 -6.8 -9.9 7.2
H 0.835 -0.524 2.055 -8.5 8.0 -1.3
H 0.879 0.942 1.292 61.1 157.4 17.6
H -1.252 0.310 2.303 -7.1 -3.9 -26.8
H -1.469 2.568 -0.889 24.7 -6.2 9.1
H 0.054 1.839 -0.335 24.2 -2.3 -4.4
H -3.220 -0.601 0.677 25.0 -69.1 9.3

Bond to hydrogen, length, relaxed length, force on H away from its neighbour:
C1–H13 1.097 1.087 -5.6
C1–H14 1.121 1.087 -20.8
C1–H15 1.015 1.088 66.8
N4–H16 0.998 1.006 8.9
C5–H17 1.102 1.087 -8.3
C5–H18 0.944 1.087 169.1
C6–H19 1.137 1.096 -24.8
N8–H20 1.031 1.005 -22.1
N8–H21 0.998 1.018 24.6
O12–H22 1.128 0.988 -74.0

# [SiH3][C@@H](c1ccccc1)c1cccs1

Energy above the relaxed shape: 37.4 kcal/mol

25
positions, forces
Si 1.695 -1.619 -0.764 25.9 11.6 10.9
C -0.011 -1.107 -0.194 4.6 6.3 -48.1
C 0.101 -0.270 0.982 16.4 72.6 -3.1
C 0.225 1.133 0.805 7.0 42.7 32.8
C 0.397 2.020 1.957 -10.1 -119.5 34.3
C 0.444 1.442 3.304 -7.7 -47.4 -108.9
C 0.367 -0.014 3.311 24.8 55.9 136.0
C 0.270 -0.799 2.250 -29.0 -19.9 -46.3
C -0.760 -0.515 -1.354 26.3 17.4 -21.5
C -0.218 0.154 -2.465 -62.4 5.2 -2.7
C -1.287 0.662 -3.316 -47.6 -14.6 18.1
C -2.605 0.296 -2.775 33.3 55.0 -86.2
S -2.473 -0.559 -1.370 4.4 -11.8 22.3
H 2.609 -0.464 -1.123 -14.3 -8.1 3.0
H 2.385 -2.340 0.317 -1.3 -0.5 4.7
H 1.614 -2.517 -1.871 -3.1 -12.3 -19.2
H -0.530 -1.986 0.012 -15.4 -42.4 17.8
H 0.203 1.678 -0.184 -2.9 -27.2 24.6
H 0.466 3.033 1.861 3.4 58.1 -12.1
H 0.515 2.060 4.150 3.0 8.7 23.4
H 0.472 -0.547 4.360 -8.8 28.1 -49.5
H 0.060 -1.838 2.357 8.3 -17.6 5.6
H 0.823 0.332 -2.671 3.3 -2.7 3.8
H -1.210 1.253 -4.276 2.9 -19.9 31.8
H -3.583 0.604 -3.301 39.1 -18.0 28.3

Bond to hydrogen, length, relaxed length, force on H away from its neighbour:
Si1–H14 1.516 1.477 -15.5
Si1–H15 1.471 1.476 3.1
Si1–H16 1.428 1.476 22.8
C2–H17 1.041 1.095 47.0
C4–H18 1.129 1.082 -34.6
C5–H19 1.020 1.081 59.1
C6–H20 1.050 1.081 24.2
C7–H21 1.181 1.081 -57.4
C8–H22 1.065 1.083 16.1
C10–H23 1.076 1.080 2.0
C11–H24 1.130 1.079 -37.2
C12–H25 1.152 1.077 -50.9

# CC(C)/N=C/C=C\[SiH3]

Energy above the relaxed shape: 69.0 kcal/mol

21
positions, forces
C 1.072 -1.133 -1.771 6.8 -17.3 -26.0
C -0.249 -0.449 -1.452 -7.5 -81.3 -93.2
C -1.371 -1.464 -1.290 -11.8 -19.3 -21.7
N -0.048 -0.099 -0.202 -15.9 265.2 106.1
C -0.277 1.539 -0.206 24.1 -112.3 42.3
C -0.125 2.305 1.034 -2.6 -22.4 -28.9
C 0.222 1.728 2.197 2.7 -4.2 9.7
Si 0.566 -0.092 2.464 1.9 -1.5 6.7
H 0.990 -1.701 -2.698 3.0 -1.8 -2.6
H 1.872 -0.403 -1.880 -1.5 1.5 1.0
H 1.338 -1.815 -0.965 -1.0 0.3 -1.0
H -0.504 0.246 -2.264 1.2 8.0 11.2
H -1.135 -2.148 -0.475 0.5 0.5 -1.2
H -1.497 -2.040 -2.205 -3.1 -2.7 -1.7
H -2.313 -0.969 -1.057 1.8 1.6 0.3
H -0.538 2.080 -1.121 2.2 -16.4 0.3
H -0.299 3.373 0.969 -0.5 0.5 -1.7
H 0.313 2.384 3.058 0.1 -0.9 0.3
H 1.732 -0.580 1.705 -0.1 0.9 0.0
H -0.616 -0.947 2.258 -0.2 0.9 0.1
H 0.921 -0.193 3.902 -0.2 0.7 -0.1

Bond to hydrogen, length, relaxed length, force on H away from its neighbour:
C1–H9 1.090 1.090 2.9
C1–H10 1.088 1.088 -0.2
C1–H11 1.089 1.089 -1.2
C2–H12 1.099 1.099 -3.5
C3–H13 1.090 1.090 -1.1
C3–H14 1.089 1.089 3.2
C3–H15 1.089 1.089 -0.8
C5–H16 1.095 1.095 -8.9
C6–H17 1.084 1.084 0.7
C7–H18 1.086 1.086 -0.3
Si8–H19 1.474 1.474 -0.4
Si8–H20 1.473 1.473 -0.4
Si8–H21 1.485 1.485 -0.2

# O=C(O)[C@H]1NC(=O)[C@@H]1S

Energy above the relaxed shape: 11.9 kcal/mol

14
positions, forces
O -1.291 1.807 -1.074 -0.1 -0.2 0.2
C -1.391 0.784 -0.453 -0.1 1.2 -0.7
O -2.464 0.455 0.285 -0.3 -0.2 0.3
C -0.337 -0.288 -0.379 0.9 1.4 0.1
N 0.847 -0.013 -1.173 -0.1 0.3 -2.3
C 1.698 0.155 -0.105 -0.8 3.6 -1.6
O 2.851 0.456 -0.016 -0.7 -0.3 0.0
C 0.573 -0.209 0.890 8.1 -15.5 -8.9
S 0.857 -1.748 1.805 -73.7 92.8 120.0
H -3.091 1.185 0.210 0.1 -0.1 0.0
H -0.783 -1.268 -0.536 -0.2 0.0 -0.1
H 0.907 0.384 -2.097 0.1 -0.6 0.2
H 0.323 0.619 1.551 1.0 -7.0 5.8
H 1.373 -2.410 0.979 65.7 -75.4 -113.2

Bond to hydrogen, length, relaxed length, force on H away from its neighbour:
O3–H10 0.965 0.965 -0.1
C4–H11 1.088 1.088 0.1
N5–H12 1.007 1.007 -0.4
C8–H13 1.089 1.089 -2.0
S9–H14 1.178 1.339 150.6

# Br[C@@H]1CC=CCC1

Energy above the relaxed shape: 6.4 kcal/mol

16
positions, forces
Br -1.877 -1.850 1.694 7.0 9.6 -2.7
C -0.450 -0.752 0.868 5.0 -16.3 -20.2
C -0.661 0.739 1.102 37.4 -33.1 61.7
C 0.294 1.524 0.302 14.0 -12.6 -18.5
C 0.990 1.019 -0.724 7.7 9.9 -20.2
C 0.832 -0.383 -1.268 15.5 -5.1 47.6
C -0.397 -1.049 -0.632 17.8 -28.5 -0.6
H 0.481 -1.146 1.310 -10.5 10.0 2.3
H -1.653 1.002 0.937 -43.4 10.9 -11.5
H -0.501 0.878 2.221 -2.3 5.2 -29.0
H 0.468 2.535 0.558 1.0 20.4 7.9
H 1.690 1.683 -1.268 -10.1 -10.1 10.5
H 0.754 -0.385 -2.333 0.9 0.2 -16.3
H 1.753 -0.968 -0.967 -19.2 11.5 -12.1
H -0.374 -2.140 -0.858 0.8 15.0 10.4
H -1.284 -0.697 -1.097 -21.4 12.8 -9.2

Bond to hydrogen, length, relaxed length, force on H away from its neighbour:
C2–H8 1.103 1.089 -11.5
C3–H9 1.039 1.093 46.0
C3–H10 1.139 1.091 -28.2
C4–H11 1.057 1.082 21.6
C5–H12 1.108 1.083 -17.6
C6–H13 1.068 1.091 16.2
C6–H14 1.132 1.094 -24.8
C7–H15 1.114 1.089 -16.8
C7–H16 1.062 1.092 26.2

# O=C(CO)CC(=O)[N+](=O)[O-]

Energy above the relaxed shape: 11.6 kcal/mol

15
positions, forces
O 0.849 1.395 -0.034 45.3 206.9 64.8
C 0.626 0.355 -0.361 -49.4 -246.9 -77.2
C 1.688 -0.775 -0.488 -4.7 18.5 5.8
O 2.950 -0.234 -0.246 5.6 -0.3 0.5
C -0.802 -0.155 -0.765 2.4 16.2 5.9
C -1.801 0.610 0.046 -1.7 -6.6 -4.6
O -2.655 1.343 -0.300 -1.8 3.7 0.9
N -1.643 0.342 1.575 -1.7 1.9 0.5
O -2.350 0.978 2.321 0.5 -0.7 -0.1
O -0.818 -0.510 1.881 1.0 -0.4 0.8
H 1.651 -1.228 -1.484 -2.6 3.6 -0.3
H 1.438 -1.559 0.237 -1.9 3.2 0.2
H 2.805 0.667 0.070 2.5 -1.2 0.0
H -0.980 0.086 -1.813 0.5 0.6 0.7
H -0.937 -1.225 -0.612 5.8 1.5 2.0

Bond to hydrogen, length, relaxed length, force on H away from its neighbour:
C3–H11 1.095 1.095 -1.1
C3–H12 1.097 1.097 -1.7
O4–H13 0.966 0.966 -1.5
C5–H14 1.090 1.090 -0.6
C5–H15 1.089 1.089 -1.9